Bond dissociation enthalpies (calculated, gas phase, 298.15 K, ±1.9 kJ/mol)

N#Cn1ccnn1:

bond	radicals formed	bond dissociation enthalpy (kJ/mol)
C-N	[C]#N + C1=CN=N[N]1	455.7
C-H	N#Cn1[c]cnn1 + [H] (hydrogen atom)	515.6
C-H	N#Cn1c[c]nn1 + [H] (hydrogen atom)	506.2

N#Cn1cnc(F)c1:

bond	radicals formed	bond dissociation enthalpy (kJ/mol)
C-N	[C]#N + FC1=C[N]C=N1	396.7
C-F	N#Cn1c[c]nc1 + [F] (fluorine atom)	539.6
C-H	N#Cn1[c]nc(F)c1 + [H] (hydrogen atom)	499.7
C-H	N#Cn1[c]c(F)nc1 + [H] (hydrogen atom)	520.5

N#Cn1cnnn1:

bond	radicals formed	bond dissociation enthalpy (kJ/mol)
C-N	[C]#N + C1=NN=N[N]1	457.7
C-H	N#Cn1[c]nnn1 + [H] (hydrogen atom)	513.9

N#Cn1ncnc1Cl:

bond	radicals formed	bond dissociation enthalpy (kJ/mol)
C-N	[C]#N + ClC1=NC=N[N]1	436.3
C-Cl	N#Cn1[c]ncn1 + [Cl] (chlorine atom)	417.2
C-H	N#Cn1n[c]nc1Cl + [H] (hydrogen atom)	500.8

N#Cn1ncnn1:

bond	radicals formed	bond dissociation enthalpy (kJ/mol)
C-N	[C]#N + C1=N[N]N=N1	458.6
C-H	N#Cn1n[c]nn1 + [H] (hydrogen atom)	513.6

N#Cn1nnc(O)n1:

bond	radicals formed	bond dissociation enthalpy (kJ/mol)
C-N	[C]#N + OC1=N[N]N=N1	419.9
C-O	N#Cn1n[c]nn1 + [OH] (hydroxyl radical)	514.8
O-H	N#Cn1nnc([O])n1 + [H] (hydrogen atom)	393.9

N#Cn1nncc1Cl:

bond	radicals formed	bond dissociation enthalpy (kJ/mol)
C-N	[C]#N + ClC1=CN=N[N]1	425.0
C-Cl	N#Cn1[c]cnn1 + [Cl] (chlorine atom)	422.1
C-H	N#Cn1nn[c]c1Cl + [H] (hydrogen atom)	509.7

N#Cn1nnnc1Br:

bond	radicals formed	bond dissociation enthalpy (kJ/mol)
C-N	[C]#N + BrC1=NN=N[N]1	433.2
C-Br	N#Cn1[c]nnn1 + [Br] (bromine atom)	360.3